## Calculated deprotonation enthalpies of C#Cc1ccnc(N)n1 (isolated molecules, 298.15 K, from a machine-learned potential, ±0.5 kcal/mol)

ion formed,atom,deprotonation enthalpy (kcal/mol)
C#Cc1ccnc([NH-])n1,N,357.8
[C-]#Cc1ccnc(N)n1,C,363.7